Conformers (computed, gas phase, atoms numbered as in the SMILES, hydrogens last, machine-learned potential, ±0.4 kJ/mol)

**Cc1nn[nH]c1[C@@H](O)[C@H]1CCc2ccccc2N1**

| conformer | shape | relative energy (kJ/mol) |
| --- | --- | --- |
| 1 | N5-C6-C7-O8 5°; C6-C7-O8-H24 90°; C6-C7-C9-C10 175° | 0.00 |
| 2 | N5-C6-C7-O8 -31°; C6-C7-O8-H24 166°; C6-C7-C9-C10 67° | 3.98 |
| 3 | N5-C6-C7-O8 8°; C6-C7-O8-H24 84°; C6-C7-C9-C10 173° | 7.82 |
| 4 | N5-C6-C7-O8 -31°; C6-C7-O8-H24 -153°; C6-C7-C9-C10 70° | 9.82 |
| 5 | N5-C6-C7-O8 159°; C6-C7-O8-H24 86°; C6-C7-C9-C10 174° | 11.45 |

**CC(C)C(=O)[C@@H]1CCCN1**

| conformer | shape | relative energy (kJ/mol) |
| --- | --- | --- |
| 1 | C1-C2-C4-O5 -33°; C2-C4-C6-C7 -79°; hydrogen bond N10-H···O5 2.15 Å | 0.00 |
| 2 | C1-C2-C4-O5 -40°; C2-C4-C6-C7 -70° | 1.60 |
| 3 | C1-C2-C4-O5 -40°; C2-C4-C6-C7 -70° | 1.68 |
| 4 | C1-C2-C4-O5 -125°; C2-C4-C6-C7 -94°; hydrogen bond N10-H···O5 2.19 Å | 4.40 |
| 5 | C1-C2-C4-O5 49°; C2-C4-C6-C7 66° | 7.90 |